Conformers, computed (gas phase, atoms numbered as in the SMILES, hydrogens last, machine-learned potential, ±0.4 kJ/mol):

**C#CC[C@H]1O[C@H]1[C@H]1CO1**

conformer: shape | energy above the lowest (kJ/mol)
1: C2-C3-C4-O5 -161°; O5-C6-C7-C8 -35° | 0.00
2: C2-C3-C4-O5 -157°; O5-C6-C7-C8 -171° | 2.08
3: C2-C3-C4-O5 86°; O5-C6-C7-C8 -31° | 3.31
4: C2-C3-C4-O5 84°; O5-C6-C7-C8 -172° | 6.36
5: C2-C3-C4-O5 81°; O5-C6-C7-C8 130° | 11.08

**C#CC[C@H]1O[C@H]1[C@@H]1CO1**

1: C2-C3-C4-O5 -159°; O5-C6-C7-C8 -5° | 0.00
2: C2-C3-C4-O5 -161°; O5-C6-C7-C8 -106° | 0.76
3: C2-C3-C4-O5 85°; O5-C6-C7-C8 -117° | 2.41

**C#CC[C@H]1O[C@@H]1[C@H]1CO1**

1: C2-C3-C4-O5 -162°; O5-C6-C7-C8 -131° | 0.00
2: C2-C3-C4-O5 -164°; O5-C6-C7-C8 110° | 0.27
3: C2-C3-C4-O5 -167°; O5-C6-C7-C8 107° | 0.33
4: C2-C3-C4-O5 83°; O5-C6-C7-C8 113° | 1.95

**C=C[C@H](N/C=C/COC)c1ccc([N+](=O)[O-])cc1**

1: C1-C2-C3-N4 -119°; C2-C3-N4-C5 166°; C3-N4-C5-C6 12°; C5-C6-C7-O8 -118°; C6-C7-O8-C9 66° | 0.00
2: C1-C2-C3-N4 -120°; C2-C3-N4-C5 164°; C3-N4-C5-C6 16°; C5-C6-C7-O8 117°; C6-C7-O8-C9 175° | 1.90
3: C1-C2-C3-N4 -119°; C2-C3-N4-C5 174°; C3-N4-C5-C6 -145°; C5-C6-C7-O8 -120°; C6-C7-O8-C9 70° | 7.34
4: C1-C2-C3-N4 -120°; C2-C3-N4-C5 173°; C3-N4-C5-C6 -146°; C5-C6-C7-O8 112°; C6-C7-O8-C9 177° | 8.86
5: C1-C2-C3-N4 -124°; C2-C3-N4-C5 65°; C3-N4-C5-C6 145°; C5-C6-C7-O8 118°; C6-C7-O8-C9 -69° | 8.86

**C=C[C@H](OC/C=C/[C@H]1CO1)OC(C)=O**

1: C1-C2-C3-O4 -8°; C2-C3-O4-C5 151°; C3-O4-C5-C6 56°; O4-C5-C6-C7 -128°; C6-C7-C8-C9 -89° | 0.00
2: C1-C2-C3-O4 -12°; C2-C3-O4-C5 160°; C3-O4-C5-C6 -72°; O4-C5-C6-C7 117°; C6-C7-C8-C9 -69° | 1.01
3: C1-C2-C3-O4 -127°; C2-C3-O4-C5 170°; C3-O4-C5-C6 -178°; O4-C5-C6-C7 -1°; C6-C7-C8-C9 -72° | 3.52
4: C1-C2-C3-O4 -117°; C2-C3-O4-C5 88°; C3-O4-C5-C6 73°; O4-C5-C6-C7 -118°; C6-C7-C8-C9 -61° | 3.79
5: C1-C2-C3-O4 -126°; C2-C3-O4-C5 171°; C3-O4-C5-C6 -171°; O4-C5-C6-C7 -122°; C6-C7-C8-C9 -68° | 5.52

**C=C[C@H](OC/C=C\[C@@H]1CO1)OC(C)=O**

1: C1-C2-C3-O4 -7°; C2-C3-O4-C5 174°; C3-O4-C5-C6 95°; O4-C5-C6-C7 -137°; C6-C7-C8-C9 -151° | 0.00
2: C1-C2-C3-O4 -135°; C2-C3-O4-C5 175°; C3-O4-C5-C6 -69°; O4-C5-C6-C7 109°; C6-C7-C8-C9 92° | 0.37
3: C1-C2-C3-O4 -6°; C2-C3-O4-C5 171°; C3-O4-C5-C6 -68°; O4-C5-C6-C7 107°; C6-C7-C8-C9 -143° | 1.96
4: C1-C2-C3-O4 -126°; C2-C3-O4-C5 169°; C3-O4-C5-C6 171°; O4-C5-C6-C7 -113°; C6-C7-C8-C9 85° | 9.45